Computed reaction enthalpies from bond strengths (gas phase, 298.15 K, bond dissociation enthalpies in kJ/mol, ±2 kJ/mol)

C#CN1CC(C(=O)OC)CC1=O + N -> C#CN1CC(C(N)=O)CC1=O + CO; broken C-O in C#CN1CC(C(=O)OC)CC1=O 424.7, N-H in N 448.6; formed C-N in C#CN1CC(C(N)=O)CC1=O 419.8, O-H in CO 438.1; ΔH 873.3 - 857.9 = 15.4 kJ/mol

O=C1CC(=O)N(C(F)F)C(=O)N1 + N -> NN1C(=O)CC(=O)NC1=O + FCF; broken N-C in O=C1CC(=O)N(C(F)F)C(=O)N1 440.9, N-H in N 448.6; formed N-N in NN1C(=O)CC(=O)NC1=O 351.4, C-H in FCF 425.1; ΔH 889.5 - 776.5 = 113.0 kJ/mol

C=C(C)CC[SiH3] + [H][H] -> C=CC + CC[SiH3]; broken C-C in C=C(C)CC[SiH3] 401.4, H-H in [H][H] 435.4; formed C-H in C=CC 450.4, C-H in CC[SiH3] 413.4; ΔH 836.8 - 863.8 = -27.0 kJ/mol